Calculated reaction enthalpies from bond strengths (gas phase, 298.15 K, bond dissociation enthalpies in kJ/mol, from a machine-learned potential, ±3 kJ/mol):

CC(C)(C)c1cccc(NC[N+](=O)[O-])c1 + S -> O=[N+]([O-])CS + CC(C)(C)c1cccc(N)c1: ΔH 19.3 kJ/mol
  broken: C-N in CC(C)(C)c1cccc(NC[N+](=O)[O-])c1 318.5, S-H in S 380.5
  formed: C-S in O=[N+]([O-])CS 301.7, N-H in CC(C)(C)c1cccc(N)c1 378.0

CC(C)CNc1cccc(C=O)c1 + Cl -> CCl + CCCNc1cccc(C=O)c1: ΔH 37.9 kJ/mol
  broken: C-C in CC(C)CNc1cccc(C=O)c1 371.3, Cl-H in Cl 431.1
  formed: C-Cl in CCl 349.7, C-H in CCCNc1cccc(C=O)c1 414.8

CC(C)CNc1cccc(Cc2ccccc2)c1 + [H][H] -> c1ccccc1 + Cc1cccc(NCC(C)C)c1: ΔH -26.0 kJ/mol
  broken: C-C in CC(C)CNc1cccc(Cc2ccccc2)c1 385.7, H-H in [H][H] 435.4
  formed: C-H in c1ccccc1 471.0, C-H in Cc1cccc(NCC(C)C)c1 376.1

CC(C)CNc1cccc(Cl)c1 + CCl -> CC(C)C + ClCNc1cccc(Cl)c1: ΔH -13.3 kJ/mol
  broken: C-C in CC(C)CNc1cccc(Cl)c1 333.8, C-Cl in CCl 349.7
  formed: C-C in CC(C)C 369.2, C-Cl in ClCNc1cccc(Cl)c1 327.6

CC(C)CNc1cccc(N(C)C)c1 + ClCl -> CC(C)CNc1cc(N(C)C)ccc1Cl + Cl: ΔH -129.1 kJ/mol
  broken: C-H in CC(C)CNc1cccc(N(C)C)c1 475.1, Cl-Cl in ClCl 242.0
  formed: C-Cl in CC(C)CNc1cc(N(C)C)ccc1Cl 415.1, H-Cl in Cl 431.1

CC(C)CNc1cccc(S)c1 + [H][H] -> CCCNc1cccc(S)c1 + C: ΔH -45.0 kJ/mol
  broken: C-C in CC(C)CNc1cccc(S)c1 372.2, H-H in [H][H] 435.4
  formed: C-H in CCCNc1cccc(S)c1 414.6, C-H in C 438.0

CC(C)CNc1cccc([N+](=O)[O-])c1 + N -> CC(C)N + CNc1cccc([N+](=O)[O-])c1: ΔH 39.6 kJ/mol
  broken: C-C in CC(C)CNc1cccc([N+](=O)[O-])c1 335.9, N-H in N 448.6
  formed: C-N in CC(C)N 359.6, C-H in CNc1cccc([N+](=O)[O-])c1 385.3